Conformers, calculated (gas phase, atoms numbered as in the SMILES, hydrogens last, ±0.4 kJ/mol):

COCN(C)[C@H]1CO[C@]2(Cl)[C@@H]1[C@H](CCO)NC[C@]2(Cl)OC(F)(F)F:

| conformer | shape | ΔE (kJ/mol) |
| --- | --- | --- |
| 1 | C1-O2-C3-N4 -175°; O2-C3-N4-C5 88°; C3-N4-C6-C7 -57°; C11-C12-C13-C14 84°; C12-C13-C14-O15 -150°; O8 on C9 equatorial; Cl10 on C9 axial; C6 on C11 equatorial; C13 on C12 equatorial; Cl19 on C18 equatorial; O20 on C18 axial; hydrogen bond O15-H···O2 2.08 Å | 0.0 |
| 2 | C1-O2-C3-N4 65°; O2-C3-N4-C5 72°; C3-N4-C6-C7 150°; C11-C12-C13-C14 -53°; C12-C13-C14-O15 -61°; O8 on C9 equatorial; Cl10 on C9 axial; C6 on C11 equatorial; C13 on C12 equatorial; Cl19 on C18 equatorial; O20 on C18 axial; hydrogen bond N16-H···O15 2.07 Å | 8.5 |
| 3 | C1-O2-C3-N4 -174°; O2-C3-N4-C5 84°; C3-N4-C6-C7 -51°; C11-C12-C13-C14 176°; C12-C13-C14-O15 -174°; O8 on C9 equatorial; Cl10 on C9 axial; C6 on C11 equatorial; C13 on C12 equatorial; Cl19 on C18 equatorial; O20 on C18 axial | 12.1 |
| 4 | C1-O2-C3-N4 180°; O2-C3-N4-C5 -65°; C3-N4-C6-C7 71°; C11-C12-C13-C14 175°; C12-C13-C14-O15 -175°; O8 on C9 equatorial; Cl10 on C9 axial; C6 on C11 equatorial; C13 on C12 equatorial; Cl19 on C18 equatorial; O20 on C18 axial | 17.8 |
| 5 | C1-O2-C3-N4 -180°; O2-C3-N4-C5 69°; C3-N4-C6-C7 78°; C11-C12-C13-C14 179°; C12-C13-C14-O15 -58° | 19.8 |

COCN(C)[C@H]1CO[C@]2(Cl)[C@@H]1[C@H](CCO)NC[C@@]2(Cl)OC(F)(F)F:

| conformer | shape | ΔE (kJ/mol) |
| --- | --- | --- |
| 1 | C1-O2-C3-N4 -67°; O2-C3-N4-C5 -67°; C3-N4-C6-C7 -80°; C11-C12-C13-C14 175°; C12-C13-C14-O15 70°; O8 on C9 equatorial; Cl10 on C9 axial; C6 on C11 equatorial; C13 on C12 equatorial; Cl19 on C18 axial; O20 on C18 equatorial; hydrogen bond O15-H···N16 2.04 Å | 0.0 |
| 2 | C1-O2-C3-N4 -177°; O2-C3-N4-C5 -65°; C3-N4-C6-C7 -68°; C11-C12-C13-C14 -91°; C12-C13-C14-O15 55°; O8 on C9 equatorial; Cl10 on C9 axial; C6 on C11 equatorial; C13 on C12 equatorial; Cl19 on C18 axial; O20 on C18 equatorial | 0.0 |
| 3 | C1-O2-C3-N4 63°; O2-C3-N4-C5 -170°; C3-N4-C6-C7 69°; C11-C12-C13-C14 165°; C12-C13-C14-O15 -69°; O8 on C9 equatorial; Cl10 on C9 axial; C6 on C11 equatorial; C13 on C12 equatorial; Cl19 on C18 axial; O20 on C18 equatorial | 1.4 |
| 4 | C1-O2-C3-N4 174°; O2-C3-N4-C5 -84°; C3-N4-C6-C7 107°; C11-C12-C13-C14 -59°; C12-C13-C14-O15 160°; O8 on C9 equatorial; Cl10 on C9 axial; C6 on C11 equatorial; C13 on C12 equatorial; Cl19 on C18 axial; O20 on C18 equatorial; hydrogen bond O15-H···O2 1.99 Å | 1.4 |
| 5 | C1-O2-C3-N4 74°; O2-C3-N4-C5 58°; C3-N4-C6-C7 104°; C11-C12-C13-C14 -168°; C12-C13-C14-O15 -46°; O8 on C9 equatorial; Cl10 on C9 axial; C6 on C11 equatorial; C13 on C12 equatorial; Cl19 on C18 axial; O20 on C18 equatorial | 2.6 |

C=CCN(CC=O)[C@H]1CCC[C@H]2NCC[C@H]2C1:

| conformer | shape | ΔE (kJ/mol) |
| --- | --- | --- |
| 1 | C1-C2-C3-N4 -118°; C2-C3-N4-C5 69°; C3-N4-C5-C6 -84°; N4-C5-C6-O7 158°; C3-N4-C8-C9 159° | 0.0 |
| 2 | C1-C2-C3-N4 123°; C2-C3-N4-C5 159°; C3-N4-C5-C6 -73°; N4-C5-C6-O7 3°; C3-N4-C8-C9 155° | 1.7 |
| 3 | C1-C2-C3-N4 -124°; C2-C3-N4-C5 71°; C3-N4-C5-C6 -159°; N4-C5-C6-O7 -146°; C3-N4-C8-C9 -55° | 4.8 |
| 4 | C1-C2-C3-N4 11°; C2-C3-N4-C5 -154°; C3-N4-C5-C6 72°; N4-C5-C6-O7 -149°; C3-N4-C8-C9 75° | 8.1 |
| 5 | C1-C2-C3-N4 117°; C2-C3-N4-C5 -47°; C3-N4-C5-C6 -152°; N4-C5-C6-O7 -144°; C3-N4-C8-C9 -61° | 8.9 |

C=CCN(CC=O)[C@H]1CCC[C@@H]2NCC[C@H]2C1:

| conformer | shape | ΔE (kJ/mol) |
| --- | --- | --- |
| 1 | C1-C2-C3-N4 12°; C2-C3-N4-C5 79°; C3-N4-C5-C6 -160°; N4-C5-C6-O7 -147°; C3-N4-C8-C9 -52° | 0.0 |
| 2 | C1-C2-C3-N4 -123°; C2-C3-N4-C5 71°; C3-N4-C5-C6 -139°; N4-C5-C6-O7 -147°; C3-N4-C8-C9 170° | 0.9 |
| 3 | C1-C2-C3-N4 -12°; C2-C3-N4-C5 -79°; C3-N4-C5-C6 159°; N4-C5-C6-O7 146°; C3-N4-C8-C9 -73° | 1.4 |
| 4 | C1-C2-C3-N4 -124°; C2-C3-N4-C5 71°; C3-N4-C5-C6 -142°; N4-C5-C6-O7 -147°; C3-N4-C8-C9 169° | 3.2 |
| 5 | C1-C2-C3-N4 -125°; C2-C3-N4-C5 69°; C3-N4-C5-C6 -158°; N4-C5-C6-O7 -2°; C3-N4-C8-C9 -51° | 5.2 |

COc1cnncc1/C=N/OC(F)F:

| conformer | shape | ΔE (kJ/mol) |
| --- | --- | --- |
| 1 | C1-O2-C3-C4 -1°; C7-C8-C9-N10 3°; C9-N10-O11-C12 172°; N10-O11-C12-F13 -82° | 0.0 |
| 2 | C1-O2-C3-C4 -1°; C7-C8-C9-N10 -180°; C9-N10-O11-C12 171°; N10-O11-C12-F13 -82° | 7.6 |

COc1cnncc1/C=N\OC(F)F:

| conformer | shape | ΔE (kJ/mol) |
| --- | --- | --- |
| 1 | C1-O2-C3-C4 1°; C7-C8-C9-N10 23°; C9-N10-O11-C12 170°; N10-O11-C12-F13 -84° | 0.0 |
| 2 | C1-O2-C3-C4 -1°; C7-C8-C9-N10 -22°; C9-N10-O11-C12 176°; N10-O11-C12-F13 -83° | 0.2 |
| 3 | C1-O2-C3-C4 -1°; C7-C8-C9-N10 -31°; C9-N10-O11-C12 -175°; N10-O11-C12-F13 60° | 3.6 |
| 4 | C1-O2-C3-C4 6°; C7-C8-C9-N10 -126°; C9-N10-O11-C12 -168°; N10-O11-C12-F13 -159° | 5.0 |